**Proton affinities, computed (isolated molecules, 298.15 K, machine-learned potential, ±0.5 kcal/mol)**

NN1CC(CO)CC1=O

ion formed	atom	proton affinity (kcal/mol)
NN1CC(CO)CC1=[OH+]	O	222.9
[NH3+]N1CC(CO)CC1=O	N	214.8

CC(CN)S(C)(=O)=O

ion formed	atom	proton affinity (kcal/mol)
CC(C[NH3+])S(C)(=O)=O	N	223.2

CS(=O)(=O)C(C=O)CB(O)O

ion formed	atom	proton affinity (kcal/mol)
CS(=O)(=[OH+])C(C=O)CB(O)O	O	198.2
CS(=O)(=O)C(C=[OH+])CB(O)O	O	193.7

CC(C)(C)C=CC=CS(C)(=O)=O

ion formed	atom	proton affinity (kcal/mol)
CC(C)(C)C=CC=CS(C)(=O)=[OH+]	O	202.8